# Isomers of C14H10FNO2 (calculated, isolated molecules, 298.15 K, ±0.012 eV)

isomer,relative enthalpy (eV)
O=[N+]([O-])c1cccc(/C=C\c2ccc(F)cc2)c1,0.128
O=[N+]([O-])c1cccc(/C=C/c2ccc(F)cc2)c1,0.000